**Computed acidities (gas phase, 298.15 K, ±0.5 kcal/mol)**

**O=S(=O)(C#Cc1cnc2c(c1)CC2)NC1CC2CCCCC21**

ion formed	atom	deprotonation enthalpy (kcal/mol)
O=S(=O)(C#Cc1cnc2c(c1)CC2)[N-]C1CC2CCCCC21	N	335.9

**CN=C(CC1CCC1)S(C)=O**

ion formed	atom	deprotonation enthalpy (kcal/mol)
[CH2-]S(=O)C(CC1CCC1)=NC	C	367.1

**NC(=O)c1ccncc1C(=O)O**

ion formed	atom	deprotonation enthalpy (kcal/mol)
NC(=O)c1ccncc1C(=O)[O-]	O	320.7

**CC(=O)C1CCCCC1C#N**

ion formed	atom	deprotonation enthalpy (kcal/mol)
CC(=O)[C-]1CCCCC1C#N	C	355.2
[CH2-]C(=O)C1CCCCC1C#N	C	356.2
CC(=O)C1CCCC[C-]1C#N	C	366.2

**C#CC1CCCC(OC)O1**

ion formed	atom	deprotonation enthalpy (kcal/mol)
[C-]#CC1CCCC(OC)O1	C	372.1